Calculated geometry (isolated molecules, Å, at the energy minimum):

C=C(C#N)CO/C=C/C(C)C, C9H13NO

24
C=C(C#N)CO/C=C/C(C)C
H 1.975 2.424 -1.222
H -1.149 1.718 0.613
H -4.566 -2.316 -1.236
H 2.928 0.195 1.670
H 3.227 2.773 -0.023
H -3.955 -0.694 -0.556
C 1.570 1.606 0.750
H 1.012 -0.363 -0.087
C 0.594 0.574 0.265
N -1.902 -4.476 -1.908
C 2.357 1.082 1.949
H 1.003 2.486 1.065
C -1.280 -1.309 -0.616
C -2.188 -3.426 -1.512
H 1.692 0.811 2.768
H -0.617 -1.187 -1.478
C 2.521 2.019 -0.371
H 3.061 1.833 2.309
O -1.709 -0.058 -0.143
H 3.096 1.158 -0.718
C -3.747 -1.684 -0.931
C -2.485 -2.112 -1.014
H -0.721 -1.842 0.160
C -0.721 0.789 0.265

Rotational constants (GHz): 2.402, 0.395, 0.366

C=C(C#N)CO/C=C\C(N)=O, C7H8N2O2

19
C=C(C#N)CO/C=C\C(N)=O
C 0.896 -1.089 -1.505
H 2.047 0.506 -2.246
H 0.500 -2.500 0.055
C -1.341 0.123 0.211
C -0.006 -1.679 -0.449
C 1.403 0.146 -1.458
C -0.747 1.938 1.887
H -0.913 -2.076 -0.913
H 1.178 0.803 -0.632
H 0.521 0.324 2.070
O -0.338 -0.736 0.549
H -1.990 -0.223 -0.585
H 0.846 1.683 3.101
C -1.550 1.293 0.821
H -2.406 1.869 0.506
C 1.195 -1.972 -2.596
O -1.071 3.028 2.325
N 1.403 -2.727 -3.450
N 0.372 1.287 2.310

Rotational constants (GHz): 3.302, 0.466, 0.453

C=C(C#N)CO/C=C/[C@@H]1CO1, C8H9NO2

20
C=C(C#N)CO/C=C/[C@@H]1CO1
C 1.686 1.809 -2.055
C -1.322 -0.407 3.072
C -1.460 -0.415 1.643
O 1.823 0.553 -2.727
O -0.937 -1.554 -0.442
H 0.139 -1.806 1.301
H -0.031 -0.927 -2.133
H 2.459 2.531 -2.280
H -2.481 1.422 1.554
H 1.106 -0.018 0.583
C 1.015 -0.125 -0.489
H 3.052 0.457 -1.016
H 0.671 2.182 -1.996
C -0.885 -1.635 0.961
C 0.049 -0.846 -1.059
C -2.074 0.585 1.009
C 2.018 0.585 -1.316
H -1.477 -2.507 1.236
H -2.169 0.563 -0.066
N -1.182 -0.447 4.221

Rotational constants (GHz): 2.318, 0.516, 0.483

C=C(C#N)CO/C=C\C=O, C7H7NO2

17
C=C(C#N)CO/C=C\C=O
C -0.700 -0.228 -1.089
C -0.811 -0.150 1.240
H 0.839 -2.399 -1.480
C 0.181 0.922 1.618
C -0.265 -0.687 -2.270
H -1.802 0.292 1.105
H -0.544 -0.156 -3.168
C 1.334 1.140 0.983
H -0.881 -0.887 2.038
H -1.310 0.665 -1.010
C -0.203 1.719 2.748
C 0.569 -1.879 -2.412
N -0.561 2.333 3.662
O -0.422 -0.853 0.079
O 0.958 -2.289 -3.487
H 1.616 0.534 0.136
H 2.003 1.923 1.307

Rotational constants (GHz): 4.890, 0.506, 0.487

C=C(C#N)CO/C=C\P(C)C, C8H12NOP

23
C=C(C#N)CO/C=C\P(C)C
H 0.438 3.233 -2.212
H 1.161 -0.597 -2.194
C -0.548 2.768 -2.185
C -1.768 -1.375 1.504
H 0.531 2.395 0.360
N -0.831 -3.503 4.116
C -0.694 -1.969 2.030
H 1.392 -1.550 2.280
H -1.212 3.370 -1.566
C -0.804 -2.813 3.186
C 0.397 1.377 0.017
H 1.305 0.571 1.777
C 0.705 -1.834 1.477
H -1.674 -0.749 0.628
H -2.743 -1.514 1.944
P -0.483 1.052 -1.535
C 0.837 0.402 0.813
H -0.957 2.749 -3.194
H 0.517 0.266 -3.596
C 0.877 0.382 -2.574
H 1.749 1.036 -2.569
O 0.768 -0.906 0.419
H 1.037 -2.791 1.076

Rotational constants (GHz): 2.608, 0.391, 0.377

C=C(C)C(=C)CO/C=C/C, C9H14O

24
C=C(C)C(=C)CO/C=C/C
H -2.700 -0.160 -4.101
H 1.722 -1.606 2.499
H 0.892 2.206 -0.016
C 1.592 2.052 0.792
C -3.104 -0.370 -3.110
H -3.520 -1.376 -3.124
C -1.720 -1.270 -1.270
C 0.897 -0.292 1.067
C 1.015 -1.469 1.695
H 2.203 2.897 1.074
H -1.562 0.717 -1.945
H 3.247 1.656 2.702
H 0.428 0.195 -0.965
H -2.202 -2.234 -1.369
H 3.432 -0.059 2.323
H 0.403 -2.309 1.409
C 2.708 0.725 2.546
H 2.211 0.455 3.478
C -2.050 -0.242 -2.053
O -0.793 -1.308 -0.279
H -3.924 0.329 -2.940
H -0.800 0.689 0.205
C -0.091 -0.106 -0.050
C 1.716 0.878 1.430

Rotational constants (GHz): 3.247, 0.556, 0.479